Electron affinities of radicals, calculated (gas phase, 298.15 K, ±0.5 kcal/mol)

radical	anion	electron affinity (kcal/mol)
[CH2]S(=O)C(=O)CC(=O)O	[CH2-]S(=O)C(=O)CC(=O)O	65.7
CS(=O)C(=O)[CH]C(=O)O	CS(=O)C(=O)[CH-]C(=O)O	90.8
CS(=O)C(=O)CC([O])=O	CS(=O)C(=O)CC(=O)[O-]	96.6
[CH2]S(=O)C(=O)CC(=O)S(C)(=O)=O	[CH2-]S(=O)C(=O)CC(=O)S(C)(=O)=O	65.6
CS(=O)C(=O)[CH]C(=O)S(C)(=O)=O	CS(=O)C(=O)[CH-]C(=O)S(C)(=O)=O	92.4
[CH2]S(=O)(=O)C(=O)CC(=O)S(C)=O	[CH2-]S(=O)(=O)C(=O)CC(=O)S(C)=O	68.0